Enthalpies of homolysis, computed (isolated molecules, 298.15 K, machine-learned potential, ±0.5 kcal/mol):

**NCC1CC(N)C(=O)O1**

| bond | radicals formed | enthalpy of homolysis (kcal/mol) |
| --- | --- | --- |
| C-N | amino radical, [NH2] + [CH2]C1CC(N)C(=O)O1 | 88.0 |
| C-C | [CH2]N + NC1C[CH]OC1=O | 83.8 |
| C-N | NCC1C[CH]C(=O)O1 + amino radical, [NH2] | 81.2 |
| N-H | [NH]CC1CC(N)C(=O)O1 + hydrogen atom, [H] | 101.3 |
| C-H | N[CH]C1CC(N)C(=O)O1 + hydrogen atom, [H] | 92.2 |
| C-H | NC[C]1CC(N)C(=O)O1 + hydrogen atom, [H] | 97.5 |
| C-H | NCC1[CH]C(N)C(=O)O1 + hydrogen atom, [H] | 100.6 |
| C-H | NCC1C[C](N)C(=O)O1 + hydrogen atom, [H] | 80.7 |
| N-H | [NH]C1CC(CN)OC1=O + hydrogen atom, [H] | 100.5 |

**NCC1CC(O)C(=O)O1**

| bond | radicals formed | enthalpy of homolysis (kcal/mol) |
| --- | --- | --- |
| C-N | amino radical, [NH2] + [CH2]C1CC(O)C(=O)O1 | 87.7 |
| C-C | [CH2]N + O=C1O[CH]CC1O | 84.0 |
| C-O | NCC1C[CH]C(=O)O1 + hydroxyl radical, [OH] | 89.2 |
| N-H | [NH]CC1CC(O)C(=O)O1 + hydrogen atom, [H] | 101.6 |
| C-H | N[CH]C1CC(O)C(=O)O1 + hydrogen atom, [H] | 91.7 |
| C-H | NC[C]1CC(O)C(=O)O1 + hydrogen atom, [H] | 97.6 |
| C-H | NCC1[CH]C(O)C(=O)O1 + hydrogen atom, [H] | 101.0 |
| C-H | NCC1C[C](O)C(=O)O1 + hydrogen atom, [H] | 84.2 |
| O-H | NCC1CC([O])C(=O)O1 + hydrogen atom, [H] | 108.0 |

**O=C1CCC(C(=O)O)O1**

| bond | radicals formed | enthalpy of homolysis (kcal/mol) |
| --- | --- | --- |
| C-C | O=C1CC[CH]O1 + O=[C]O | 87.3 |
| C-O | O=[C]C1CCC(=O)O1 + hydroxyl radical, [OH] | 109.4 |
| C-H | O=C1[CH]CC(C(=O)O)O1 + hydrogen atom, [H] | 95.4 |
| C-H | O=C1C[CH]C(C(=O)O)O1 + hydrogen atom, [H] | 99.5 |
| C-H | O=C1CC[C](C(=O)O)O1 + hydrogen atom, [H] | 88.2 |
| O-H | [O]C(=O)C1CCC(=O)O1 + hydrogen atom, [H] | 111.1 |